Calculated vibrations (gas phase, harmonic)

CN(C)C[C@@H](O)CCN, C6H16N2O

Vibrational wavenumbers, cm⁻¹: 45, 72, 83, 123, 178, 238, 251, 266, 279, 301, 380, 405, 423, 482, 506, 556, 599, 806, 852, 880, 910, 931, 999, 1051, 1069, 1082, 1091, 1123, 1126, 1136, 1186, 1192, 1225, 1266, 1307, 1310, 1328, 1346, 1361, 1389, 1410, 1430, 1444, 1464, 1469, 1478, 1492, 1496, 1507, 1511, 1514, 1519, 1664, 2949, 2953, 2958, 3004, 3025, 3032, 3071, 3080, 3080, 3088, 3091, 3127, 3134, 3501, 3584, 3718
Zero-point energy: 144.3 kcal/mol
Entropy at 298.15 K (vibrations below 60 cm^-1 counted as 60): 431.0 J/(mol K)
Rotational constants (GHz): 3.617, 0.729, 0.697

CN(C)C[C@@H](O)C[N+](=O)[O-], C5H12N2O3

Vibrational wavenumbers, cm⁻¹: 35, 46, 74, 98, 160, 186, 248, 263, 328, 387, 392, 408, 474, 480, 537, 577, 671, 766, 858, 887, 952, 958, 1065, 1070, 1089, 1099, 1125, 1151, 1182, 1201, 1255, 1310, 1316, 1319, 1341, 1381, 1401, 1419, 1447, 1470, 1474, 1488, 1493, 1497, 1508, 1512, 1520, 1608, 2965, 2967, 2970, 3028, 3077, 3085, 3093, 3113, 3131, 3136, 3189, 3681
Zero-point energy: 117.2 kcal/mol
Entropy at 298.15 K (vibrations below 60 cm^-1 counted as 60): 436.2 J/(mol K)
Rotational constants (GHz): 2.143, 0.729, 0.674